Conformers, computed (gas phase, atoms numbered as in the SMILES, hydrogens last, ±0.4 kJ/mol):

**C[C@@H]1CN[C@@](O)(N[C@@H](C(=O)O)c2ccnnc2)C1**

conformer: shape | energy above the lowest (kJ/mol)
1: N4-C5-O6-H26 50°; N4-C5-N7-C8 -170°; C5-N7-C8-C9 78°; N7-C8-C9-O10 30°; C8-C9-O11-H29 -177° | 0.0
2: N4-C5-O6-H26 77°; N4-C5-N7-C8 175°; C5-N7-C8-C9 83°; N7-C8-C9-O10 23°; C8-C9-O11-H29 -177°; hydrogen bond O6-H···O10 2.26 Å | 1.2
3: N4-C5-O6-H26 65°; N4-C5-N7-C8 179°; C5-N7-C8-C9 174°; N7-C8-C9-O10 37°; C8-C9-O11-H29 -176° | 3.9
4: N4-C5-O6-H26 -178°; N4-C5-N7-C8 -51°; C5-N7-C8-C9 87°; N7-C8-C9-O10 17°; C8-C9-O11-H29 -178° | 7.1
5: N4-C5-O6-H26 68°; N4-C5-N7-C8 174°; C5-N7-C8-C9 161°; N7-C8-C9-O10 -130°; C8-C9-O11-H29 179° | 8.8

**C[C@@H]1CN[C@](O)(N[C@@H](C(=O)O)c2ccnnc2)C1**

1: N4-C5-O6-H26 -172°; N4-C5-N7-C8 -55°; C5-N7-C8-C9 101°; N7-C8-C9-O10 126°; C8-C9-O11-H29 -2°; hydrogen bond O11-H···N4 1.74 Å | 0.0
2: N4-C5-O6-H26 -75°; N4-C5-N7-C8 -50°; C5-N7-C8-C9 80°; N7-C8-C9-O10 33°; C8-C9-O11-H29 -176° | 1.0
3: N4-C5-O6-H26 173°; N4-C5-N7-C8 75°; C5-N7-C8-C9 83°; N7-C8-C9-O10 18°; C8-C9-O11-H29 -178° | 6.8
4: N4-C5-O6-H26 174°; N4-C5-N7-C8 74°; C5-N7-C8-C9 81°; N7-C8-C9-O10 18°; C8-C9-O11-H29 -178° | 7.0
5: N4-C5-O6-H26 -168°; N4-C5-N7-C8 48°; C5-N7-C8-C9 72°; N7-C8-C9-O10 -138°; C8-C9-O11-H29 176° | 9.4

**C[C@@H]1CN[C@](O)(N[C@H](C(=O)O)c2ccnnc2)C1**

1: N4-C5-O6-H26 -162°; N4-C5-N7-C8 38°; C5-N7-C8-C9 -82°; N7-C8-C9-O10 -28°; C8-C9-O11-H29 176° | 0.0
2: N4-C5-O6-H26 -64°; N4-C5-N7-C8 169°; C5-N7-C8-C9 -85°; N7-C8-C9-O10 -16°; C8-C9-O11-H29 178° | 3.0
3: N4-C5-O6-H26 -74°; N4-C5-N7-C8 -59°; C5-N7-C8-C9 -91°; N7-C8-C9-O10 -23°; C8-C9-O11-H29 176° | 7.3
4: N4-C5-O6-H26 -5°; N4-C5-N7-C8 79°; C5-N7-C8-C9 -80°; N7-C8-C9-O10 -20°; C8-C9-O11-H29 176°; hydrogen bond N4-H···O10 2.14 Å | 9.0
5: N4-C5-O6-H26 -10°; N4-C5-N7-C8 74°; C5-N7-C8-C9 -82°; N7-C8-C9-O10 -21°; C8-C9-O11-H29 176°; hydrogen bond N4-H···O10 2.15 Å | 10.6

**C[C@@H]1CN[C@@H]([P@@](C)CC(=O)NCCO)O[C@@H]1Sc1cccnc1**

1: N4-C5-P6-C7 -163°; C5-P6-C8-C9 -52°; P6-C8-C9-O10 -89°; C8-C9-N11-C12 -175°; C9-N11-C12-C13 81°; C1 on C2 equatorial; P6 on C5 equatorial; S17 on C16 axial | 0.0
2: N4-C5-P6-C7 62°; C5-P6-C8-C9 94°; P6-C8-C9-O10 -174°; C8-C9-N11-C12 -176°; C9-N11-C12-C13 -68°; C1 on C2 equatorial; P6 on C5 equatorial; S17 on C16 axial; hydrogen bond O14-H···O10 1.84 Å | 18.9
3: N4-C5-P6-C7 -57°; C5-P6-C8-C9 -88°; P6-C8-C9-O10 -92°; C8-C9-N11-C12 -171°; C9-N11-C12-C13 73°; C1 on C2 equatorial; P6 on C5 equatorial; S17 on C16 axial; hydrogen bond N4-H···O14 2.26 Å; hydrogen bond N11-H···N4 2.04 Å | 19.6
4: N4-C5-P6-C7 76°; C5-P6-C8-C9 -92°; P6-C8-C9-O10 -103°; C8-C9-N11-C12 -180°; C9-N11-C12-C13 134°; C1 on C2 equatorial; P6 on C5 equatorial; S17 on C16 axial; hydrogen bond N11-H···O15 1.99 Å | 21.0
5: N4-C5-P6-C7 -49°; C5-P6-C8-C9 178°; P6-C8-C9-O10 90°; C8-C9-N11-C12 173°; C9-N11-C12-C13 83°; C1 on C2 equatorial; P6 on C5 equatorial; S17 on C16 axial | 41.5

**C[C@@H]1CN[C@@H]([P@](C)CC(=O)NCCO)O[C@H]1Sc1cccnc1**

1: N4-C5-P6-C7 -80°; C5-P6-C8-C9 46°; P6-C8-C9-O10 80°; C8-C9-N11-C12 172°; C9-N11-C12-C13 145°; C1 on C2 equatorial; P6 on C5 equatorial; S17 on C16 equatorial; hydrogen bond N11-H···O15 2.23 Å | 0.0
2: N4-C5-P6-C7 -163°; C5-P6-C8-C9 -52°; P6-C8-C9-O10 -35°; C8-C9-N11-C12 -174°; C9-N11-C12-C13 -146°; C1 on C2 equatorial; P6 on C5 equatorial; S17 on C16 equatorial; hydrogen bond N4-H···O10 2.08 Å | 8.1
3: N4-C5-P6-C7 -179°; C5-P6-C8-C9 -74°; P6-C8-C9-O10 96°; C8-C9-N11-C12 171°; C9-N11-C12-C13 160°; C1 on C2 equatorial; P6 on C5 equatorial; S17 on C16 equatorial; hydrogen bond N4-H···O10 2.18 Å | 13.8
4: N4-C5-P6-C7 -68°; C5-P6-C8-C9 62°; P6-C8-C9-O10 -79°; C8-C9-N11-C12 -179°; C9-N11-C12-C13 82°; C1 on C2 equatorial; P6 on C5 equatorial; S17 on C16 equatorial; hydrogen bond O14-H···O10 1.94 Å | 19.8
5: N4-C5-P6-C7 -75°; C5-P6-C8-C9 163°; P6-C8-C9-O10 -131°; C8-C9-N11-C12 -173°; C9-N11-C12-C13 74°; C1 on C2 equatorial; P6 on C5 equatorial; S17 on C16 equatorial | 31.9

**C[C@@H]1CN[C@H]([P@@](C)CC(=O)NCCO)O[C@@H]1Sc1cccnc1**

1: N4-C5-P6-C7 80°; C5-P6-C8-C9 -60°; P6-C8-C9-O10 33°; C8-C9-N11-C12 -167°; C9-N11-C12-C13 -160°; C1 on C2 axial; P6 on C5 equatorial; S17 on C16 equatorial | 0.0
2: N4-C5-P6-C7 92°; C5-P6-C8-C9 -58°; P6-C8-C9-O10 40°; C8-C9-N11-C12 -168°; C9-N11-C12-C13 73°; hydrogen bond O14-H···N22 1.90 Å | 3.5
3: N4-C5-P6-C7 -170°; C5-P6-C8-C9 -164°; P6-C8-C9-O10 113°; C8-C9-N11-C12 171°; C9-N11-C12-C13 70°; C1 on C2 axial; P6 on C5 equatorial; S17 on C16 equatorial; hydrogen bond O14-H···O10 1.86 Å | 11.0
4: N4-C5-P6-C7 65°; C5-P6-C8-C9 -72°; P6-C8-C9-O10 -83°; C8-C9-N11-C12 24°; C9-N11-C12-C13 -167°; C1 on C2 axial; P6 on C5 equatorial; S17 on C16 equatorial | 12.8
5: N4-C5-P6-C7 74°; C5-P6-C8-C9 101°; P6-C8-C9-O10 89°; C8-C9-N11-C12 178°; C9-N11-C12-C13 80°; C1 on C2 axial; P6 on C5 equatorial; S17 on C16 equatorial; hydrogen bond N11-H···O15 2.23 Å | 15.0